Enthalpies of homolysis, computed (gas phase, 298.15 K, some bonds left out, ±0.02 eV)

**OC1C(Cl)CC1C(F)F**

bond,radicals formed,enthalpy of homolysis (eV)
C-F,OC1C(Cl)CC1[CH]F + [F],5.194
O-H,[O]C1C(Cl)CC1C(F)F + [H],4.603
C-H,OC1[C](C(F)F)CC1Cl + [H],4.475
C-H,OC1C(Cl)[CH]C1C(F)F + [H],4.399
C-H,OC1C(Cl)CC1[C](F)F + [H],4.390
C-H,OC1[C](Cl)CC1C(F)F + [H],4.272
C-O,[OH] + FC(F)C1[CH]C(Cl)C1,4.268
C-C,OC1[CH]CC1Cl + F[CH]F,4.235
C-H,O[C]1C(Cl)CC1C(F)F + [H],4.169
C-Cl,OC1[CH]CC1C(F)F + [Cl],3.787

**CSc1csc(O)n1**

bond,radicals formed,enthalpy of homolysis (eV)
C-H,CSc1[c]sc(O)n1 + [H],5.125
C-O,CSc1cs[c]n1 + [OH],4.899
C-H,[CH2]Sc1csc(O)n1 + [H],4.117
C-S,C[S] + Oc1n[c]cs1,3.842
O-H,CSc1csc([O])n1 + [H],3.218
C-S,[CH3] + Oc1nc([S])cs1,2.847

**NC(CB(O)O)[N+](=O)[O-]**

bond,radicals formed,enthalpy of homolysis (eV)
B-O,NC(C[B]O)[N+](=O)[O-] + [OH],6.569
O-H,NC(CB([O])O)[N+](=O)[O-] + [H],5.112
C-B,[CH2]C(N)[N+](=O)[O-] + O[B]O,4.697
N-H,[NH]C(CB(O)O)[N+](=O)[O-] + [H],4.512
C-H,NC([CH]B(O)O)[N+](=O)[O-] + [H],4.279
C-N,[NH2] + O=[N+]([O-])[CH]CB(O)O,3.749
C-H,N[C](CB(O)O)[N+](=O)[O-] + [H],3.463
C-C,N[CH][N+](=O)[O-] + [CH2]B(O)O,3.298
C-N,N[CH]CB(O)O + O=[N+][O-],2.627

**CC(C)CC(=O)c1cccc(C(=O)O)c1**

bond,radicals formed,enthalpy of homolysis (eV)
C-H,CC(C)CC(=O)c1cc[c]c(C(=O)O)c1 + [H],4.944
C-H,CC(C)CC(=O)c1c[c]cc(C(=O)O)c1 + [H],4.902
C-H,CC(C)CC(=O)c1[c]c(C(=O)O)ccc1 + [H],4.896
C-H,CC(C)CC(=O)c1[c]ccc(C(=O)O)c1 + [H],4.873
O-H,CC(C)CC(=O)c1cccc(C([O])=O)c1 + [H],4.764
C-O,CC(C)CC(=O)c1cccc([C]=O)c1 + [OH],4.764
C-C,CC(C)CC(=O)c1c[c]ccc1 + O=[C]O,4.632
C-H,[CH2]C(C)CC(=O)c1cccc(C(=O)O)c1 + [H],4.415
C-C,CC(C)C[C]=O + O=C(O)c1c[c]ccc1,4.251
C-H,C[C](C)CC(=O)c1cccc(C(=O)O)c1 + [H],4.195
C-H,CC(C)[CH]C(=O)c1cccc(C(=O)O)c1 + [H],3.991
C-C,[CH3] + C[CH]CC(=O)c1cccc(C(=O)O)c1,3.856
C-C,[CH2]C(C)C + O=[C]c1cccc(C(=O)O)c1,3.700
C-C,C[CH]C + [CH2]C(=O)c1cccc(C(=O)O)c1,3.593

**CS(=O)(=O)C1CNC(COc2nc(N)no2)C1**

bond,radicals formed,enthalpy of homolysis (eV)
C-N,CS(=O)(=O)C1CNC(COc2n[c]no2)C1 + [NH2],4.982
C-O,CS(=O)(=O)C1CNC(C[O])C1 + Nc1n[c]on1,4.929
C-H,[CH2]S(=O)(=O)C1CNC(COc2nc(N)no2)C1 + [H],4.496
C-H,CS(=O)(=O)C1CNC([CH]Oc2nc(N)no2)C1 + [H],4.344
C-H,CS(=O)(=O)[C]1CNC(COc2nc(N)no2)C1 + [H],4.269
N-H,CS(=O)(=O)C1CNC(COc2nc([NH])no2)C1 + [H],4.227
C-H,CS(=O)(=O)C1[CH]C(COc2nc(N)no2)NC1 + [H],4.215
N-H,CS(=O)(=O)C1C[N]C(COc2nc(N)no2)C1 + [H],4.107
C-H,CS(=O)(=O)C1[CH]NC(COc2nc(N)no2)C1 + [H],3.856
C-H,CS(=O)(=O)C1CN[C](COc2nc(N)no2)C1 + [H],3.819
C-C,CS(=O)(=O)C1C[CH]NC1 + [CH2]Oc1nc(N)no1,3.648
C-S,[CH3] + Nc1noc(OCC2CC([S](=O)=O)CN2)n1,3.117
C-S,C[S](=O)=O + Nc1noc(OCC2C[CH]CN2)n1,3.061
C-O,[CH2]C1CC(S(C)(=O)=O)CN1 + Nc1noc([O])n1,2.707

**O=CC1CC(c2ccccc2)C(=O)O1**

bond,radicals formed,enthalpy of homolysis (eV)
C-H,O=CC1CC(c2cc[c]cc2)C(=O)O1 + [H],4.904
C-H,O=CC1CC(c2c[c]ccc2)C(=O)O1 + [H],4.895
C-H,O=CC1CC(c2[c]cccc2)C(=O)O1 + [H],4.869
C-H,O=CC1[CH]C(c2ccccc2)C(=O)O1 + [H],4.277
C-C,O=CC1C[CH]C(=O)O1 + [c]1ccccc1,4.189
C-H,O=[C]C1CC(c2ccccc2)C(=O)O1 + [H],3.922
C-H,O=C[C]1CC(c2ccccc2)C(=O)O1 + [H],3.637
C-H,O=CC1C[C](c2ccccc2)C(=O)O1 + [H],3.530
C-C,[CH]=O + O=C1O[CH]CC1c1ccccc1,3.451

**CCNS(=O)(=O)c1cccc(C(C)=O)c1**

bond,radicals formed,enthalpy of homolysis (eV)
C-H,CCNS(=O)(=O)c1[c]ccc(C(C)=O)c1 + [H],4.958
C-H,CCNS(=O)(=O)c1[c]c(C(C)=O)ccc1 + [H],4.917
C-H,CCNS(=O)(=O)c1c[c]cc(C(C)=O)c1 + [H],4.908
C-H,CCNS(=O)(=O)c1cc[c]c(C(C)=O)c1 + [H],4.892
N-H,CC[N]S(=O)(=O)c1cccc(C(C)=O)c1 + [H],4.468
C-H,[CH2]CNS(=O)(=O)c1cccc(C(C)=O)c1 + [H],4.434
C-C,CCNS(=O)(=O)c1c[c]ccc1 + C[C]=O,4.247
C-H,[CH2]C(=O)c1cccc(S(=O)(=O)NCC)c1 + [H],4.185
C-H,C[CH]NS(=O)(=O)c1cccc(C(C)=O)c1 + [H],4.091
C-N,[CH2]C + CC(=O)c1cccc(S([NH])(=O)=O)c1,3.890
C-C,CCNS(=O)(=O)c1cccc([C]=O)c1 + [CH3],3.733
C-C,[CH3] + [CH2]NS(=O)(=O)c1cccc(C(C)=O)c1,3.718
C-S,CCN[S](=O)=O + CC(=O)c1c[c]ccc1,3.667
N-S,CC[NH] + CC(=O)c1cccc([S](=O)=O)c1,3.240

**CS(=O)(=O)CC(=O)c1conn1**

bond,radicals formed,enthalpy of homolysis (eV)
C-C,CS(=O)(=O)C[C]=O + [c]1conn1,4.713
C-H,[CH2]S(=O)(=O)CC(=O)c1conn1 + [H],4.543
C-H,CS(=O)(=O)[CH]C(=O)c1conn1 + [H],4.258
C-C,[CH2]S(C)(=O)=O + O=[C]c1conn1,3.803
C-S,[CH3] + O=C(C[S](=O)=O)c1conn1,3.206
C-S,C[S](=O)=O + [CH2]C(=O)c1conn1,2.720